**Computed deprotonation enthalpies of CC(=O)C#Cn1cncc1CC(C)C (gas phase, 298.15 K, from a machine-learned potential, ±2 kJ/mol)**

ion formed,atom,deprotonation enthalpy (kJ/mol)
[CH2-]C(=O)C#Cn1cncc1CC(C)C,C,1469